Geometry, calculated (isolated molecules, Å, at the energy minimum)

21
C6H12O2S
H 1.4311 -2.0334 2.0753
O 0.5297 1.9389 1.3992
H -2.2103 2.8860 1.1866
C 0.9084 -0.8096 -0.1693
H 0.8045 1.6407 -1.1875
H -0.4322 0.9898 -2.2972
S -0.6790 1.0963 1.2126
H -2.7843 1.5363 0.1707
C 1.1639 -0.4781 -1.6404
H 1.6511 -0.3381 0.4848
C -1.9228 2.1424 0.4480
C 0.5772 -2.3996 1.4991
H -1.4846 2.6273 -0.4218
H 2.1931 -0.3150 -1.9469
H 0.7037 -1.2393 -2.2675
H -1.2487 -0.5252 -0.4469
O 0.7639 -2.1670 0.1167
H 0.4815 -3.4725 1.6341
C -0.3623 0.0749 -0.2354
C 0.2444 0.7538 -1.4812
H -0.3282 -1.9086 1.8669

Structure: CO[C@H]1CC[C@@H]1[S@](C)=O

21
C6H12O2S
C 1.3926 1.2216 -1.0523
H 1.6062 -0.8464 -0.2959
H 0.4161 2.6464 0.4164
H 2.4554 1.3153 -1.2523
C 0.8578 -0.1925 -0.7441
H -1.2406 -2.9735 -1.8198
C 0.8721 1.6631 0.3355
O -0.2136 -0.3398 1.4691
H -1.1331 -0.3513 3.2697
H 0.8190 1.6765 -1.8579
H 1.6340 1.5371 1.1038
H -0.6075 1.2585 2.7338
C -1.0428 0.3086 2.4125
H -1.0276 0.6807 -0.1347
H 0.1726 -2.9805 -0.7285
C -0.6330 -2.3773 -1.1445
H -1.2426 -1.9517 -0.3504
O -1.0628 -0.1801 -2.5432
S 0.0699 -1.0445 -2.1215
H -2.0348 0.4995 1.9936
C -0.0573 0.4302 0.3108

Structure: CO[C@H]1CC[C@@H]1[S@@](C)=O

28
C8H18OSi
C 0.8203 -2.5947 1.3195
H 1.8508 -2.4959 1.6648
C -0.4873 2.6110 -1.8926
H 0.7009 -3.6017 0.9163
C -1.0713 1.6295 0.9621
H 0.1679 -2.5079 2.1899
C -1.3649 -1.5262 -0.5068
H -1.4381 2.5896 1.3181
H 1.3364 -0.7534 -2.1938
H -0.5557 2.4289 -2.9611
H 0.1282 1.2920 2.7728
H -1.8742 1.0936 0.4576
H -1.5201 -2.5367 -0.8894
C 0.6942 0.3664 0.8452
C -0.3291 0.7205 1.9670
C 1.5567 -1.5033 -1.4350
O 0.0585 1.4542 -1.2984
C 0.2020 1.6125 0.0922
H 0.1524 3.4810 -1.7143
H -1.6238 -0.8186 -1.2940
H 1.7436 0.4079 1.1471
Si 0.4134 -1.3036 0.0255
H 2.5994 -1.3860 -1.1356
H -0.9007 -0.0974 2.4037
H -1.4854 2.8247 -1.5000
H 1.4499 -2.4929 -1.8825
H 0.8311 2.4883 0.2953
H -2.0551 -1.3819 0.3263

Structure: CO[C@H]1CC[C@H]1[Si](C)(C)C

28
C8H18OSi
C 0.4746 2.4389 -0.8161
C -1.2305 -0.6038 0.3920
H -0.9684 -0.2310 1.3923
O -2.3772 0.0526 -0.0737
H 3.1238 -0.5366 -1.3549
H 2.3345 0.4155 -2.6116
H 1.1896 3.2560 -0.7080
H -1.8290 -2.5060 -0.4424
H -3.1932 0.3718 1.8039
H 1.1000 1.0530 2.0610
H 3.4526 1.1897 -1.4901
H 0.6075 -2.7102 -0.9035
C 2.6720 0.4321 -1.5743
C 1.8952 0.8256 1.3494
H -4.2985 0.4539 0.4130
C 0.2775 -2.0204 -0.1314
C -1.1826 -2.1448 0.3574
C -3.4477 -0.0720 0.8360
H 2.6629 1.5933 1.4596
H -3.7153 -1.1211 0.9922
C -0.0309 -0.5575 -0.5718
H 0.9829 -2.0562 0.6989
H -1.3799 -2.6975 1.2743
H 0.0990 2.4526 -1.8400
H 2.3399 -0.1282 1.6371
H -0.4431 -0.5790 -1.5852
H -0.3703 2.6372 -0.1549
Si 1.2547 0.7920 -0.4092

Structure: CO[C@H]1CC[C@@H]1[Si](C)(C)C

19
C6H12O
H -2.5320 -1.2569 -1.7967
H 0.0538 0.0682 1.8114
H 2.8925 0.9285 1.0349
C -2.5560 -1.1202 -0.7108
H -1.5200 1.2363 -0.5398
C -0.8139 0.4260 -0.7661
H 1.2191 -1.3227 -0.2004
H 2.3584 -0.2849 -1.0902
H 2.4664 -0.5933 1.8387
H 0.8962 1.6782 -0.6374
H 0.6635 1.7403 1.8368
O -1.2853 -0.7830 -0.2116
H -0.7544 0.3332 -1.8592
C 0.5437 0.7432 -0.1969
C 1.6557 -0.3276 -0.2609
H -3.2927 -0.3454 -0.4751
C 0.7307 0.7762 1.3368
H -2.8557 -2.0523 -0.2404
C 2.1299 0.1565 1.1270

Structure: COCC1CCC1

24
C8H14O2
C 0.7663 -0.4022 -0.0571
O 1.2093 -0.8180 -2.3579
C 0.0975 0.9520 -0.3456
H 2.0942 -0.1311 1.7660
O -1.9495 0.3923 0.7319
C 1.3140 -1.1950 -1.2095
H 0.5140 1.3657 -1.2648
H 0.1272 -1.0323 0.5639
H -1.7540 0.4777 -1.3197
H 1.2181 2.5299 0.8288
H -3.7213 1.4647 0.7141
H -3.7612 -0.0860 -0.1520
C -1.4051 1.0019 -0.4212
C 2.0246 -2.4760 -0.8528
H 0.1658 1.4502 1.7756
C 0.8082 1.5253 0.9005
H 2.6918 0.6016 0.2607
H -1.7474 2.0431 -0.4864
H 2.4999 -2.8993 -1.7321
H 2.7651 -2.2933 -0.0739
H -3.7038 -0.0619 1.6246
C -3.3562 0.4330 0.7223
H 1.3019 -3.1861 -0.4488
C 1.8007 0.3439 0.8333

Structure: COC[C@H]1CC[C@@H]1C(C)=O